Isomers (computed, isolated molecules, 298.15 K)

C7H16FNSi (±0.2 kcal/mol):

{"isomer": "CN(/C=C/F)C[Si](C)(C)C", "relative_enthalpy_kcal_per_mol": 0.1}
{"isomer": "CN(/C=C\\F)C[Si](C)(C)C", "relative_enthalpy_kcal_per_mol": 0.0}

C6H9FO2 (±0.4 kcal/mol):

{"isomer": "C=C(O)CO/C=C/CF", "relative_enthalpy_kcal_per_mol": 43.6}
{"isomer": "COCC(=C=O)CCF", "relative_enthalpy_kcal_per_mol": 41.4}
{"isomer": "CC#CC(O)(O)CCF", "relative_enthalpy_kcal_per_mol": 41.3}
{"isomer": "CO/C=C/C(=O)CCF", "relative_enthalpy_kcal_per_mol": 29.1}
{"isomer": "COC(=O)[C@H]1C[C@@H]1CF", "relative_enthalpy_kcal_per_mol": 19.7}
{"isomer": "CC[C@H]1C[C@H](F)C(=O)O1", "relative_enthalpy_kcal_per_mol": 0.0}